Deprotonation enthalpies (calculated, gas phase, 298.15 K, ±2 kJ/mol)

NS(=O)(=O)C1CCCO1:

ion formed,atom,deprotonation enthalpy (kJ/mol)
[NH-]S(=O)(=O)C1CCCO1,N,1441
NS(=O)(=O)[C-]1CCCO1,C,1562

NS(=O)(=O)C1CCCS1:

ion formed,atom,deprotonation enthalpy (kJ/mol)
[NH-]S(=O)(=O)C1CCCS1,N,1433
NS(=O)(=O)[C-]1CCCS1,C,1518

NS(=O)(=O)C1CCN1:

ion formed,atom,deprotonation enthalpy (kJ/mol)
[NH-]S(=O)(=O)C1CCN1,N,1431
NS(=O)(=O)[C-]1CCN1,C,1559

NS(=O)(=O)C1CCO1:

ion formed,atom,deprotonation enthalpy (kJ/mol)
[NH-]S(=O)(=O)C1CCO1,N,1434
NS(=O)(=O)[C-]1CCO1,C,1564

NS(=O)(=O)C1CCSC1:

ion formed,atom,deprotonation enthalpy (kJ/mol)
[NH-]S(=O)(=O)C1CCSC1,N,1420
NS(=O)(=O)[C-]1CCSC1,C,1508

NS(=O)(=O)C1CCSCCC(C(=O)c2cccc3ncccc23)C1:

ion formed,atom,deprotonation enthalpy (kJ/mol)
NS(=O)(=O)C1CCSCC[C-](C(=O)c2cccc3ncccc23)C1,C,1389
[NH-]S(=O)(=O)C1CCSCCC(C(=O)c2cccc3ncccc23)C1,N,1418
NS(=O)(=O)[C-]1CCSCCC(C(=O)c2cccc3ncccc23)C1,C,1485